Enthalpies of isomers, computed (isolated molecules, 298.15 K)

**C6H8N2 (±0.4 kcal/mol)**

isomer	enthalpy above the lowest of these (kcal/mol)
N#CC1=C[C@H](CN)C1	25.8
N#C[C@H]1C[C@@H]1/C=C\N	19.1
N#C/C(=C\N)C1CC1	15.8
N#CC1=CCC[C@H]1N	0.0

**C12H21N (±0.2 kcal/mol)**

isomer	enthalpy above the lowest of these (kcal/mol)
C1C[C@H]2CCC[C@]23CCCN[C@@H]3C1	1.6
C1C[C@H]2CCC[C@@]23CCCN[C@@H]3C1	17.9
C1C[C@H]2CCC[C@]23CCCN[C@H]3C1	0.0
C1C[C@H]2CCC[C@@]23CCCN[C@H]3C1	3.0

**C9H17ClO (±0.2 kcal/mol)**

isomer	enthalpy above the lowest of these (kcal/mol)
CO[C@H]1CC[C@]1(Cl)C(C)(C)C	0.3
CO[C@H]1CC[C@@]1(Cl)C(C)(C)C	0.0

**C15H14BrNO (±0.8 kcal/mol)**

isomer	enthalpy above the lowest of these (kcal/mol)
O=C(NCCc1ccccc1)c1cccc(Br)c1	2.8
O=C(N[C@H](Br)Cc1ccccc1)c1ccccc1	0.0
O=C(NCBr)c1cccc(Cc2ccccc2)c1	1.9